**Proton affinities of NCCc1ccco1, calculated (gas phase, 298.15 K, ±1.9 kJ/mol)**

ion formed,atom,proton affinity (kJ/mol)
[NH3+]CCc1ccco1,N,935.2